Bond dissociation enthalpy by substituent, calculated (isolated molecules, 298.15 K, ±2 kJ/mol):

| substituent | molecule | product | bond dissociation enthalpy (kJ/mol) |
| --- | --- | --- | --- |
| fluoro | O=[N+]([O-])Nc1cccc(CF)c1 | O=[N+]([O-])Nc1[c]ccc(CF)c1 + [H] | 476.9 |
| cyano | N#CCc1cccc(N[N+](=O)[O-])c1 | N#CCc1cc[c]c(N[N+](=O)[O-])c1 + [H] | 477.1 |
| methoxycarbonyl | COC(=O)Cc1cccc(N[N+](=O)[O-])c1 | COC(=O)Cc1cc[c]c(N[N+](=O)[O-])c1 + [H] | 478.2 |
| mercapto | O=[N+]([O-])Nc1cccc(CS)c1 | O=[N+]([O-])Nc1[c]ccc(CS)c1 + [H] | 476.7 |
| dimethylamino | CN(C)Cc1cccc(N[N+](=O)[O-])c1 | CN(C)Cc1cc[c]c(N[N+](=O)[O-])c1 + [H] | 478.1 |
| H | Cc1cccc(N[N+](=O)[O-])c1 | Cc1cc[c]c(N[N+](=O)[O-])c1 + [H] | 476.5 |
| methylthio | CSCc1cccc(N[N+](=O)[O-])c1 | CSCc1cc[c]c(N[N+](=O)[O-])c1 + [H] | 476.6 |
| methoxy | COCc1cccc(N[N+](=O)[O-])c1 | COCc1cc[c]c(N[N+](=O)[O-])c1 + [H] | 478.3 |

| substituent | molecule | product | bond dissociation enthalpy (kJ/mol) |
| --- | --- | --- | --- |
| isopropyl | CC(C)CN(C=O)C[Si](C)(C)C | CC(C)CN([CH][Si](C)(C)C)C=O + [H] | 362.7 |
| phenoxy | C[Si](C)(C)CN(C=O)COc1ccccc1 | C[Si](C)(C)[CH]N(C=O)COc1ccccc1 + [H] | 378.0 |
| fluoro | C[Si](C)(C)CN(C=O)CF | C[Si](C)(C)[CH]N(C=O)CF + [H] | 378.1 |
| 2-oxopropyl | CC(=O)CCN(C=O)C[Si](C)(C)C | CC(=O)CCN([CH][Si](C)(C)C)C=O + [H] | 374.0 |
| 2-furyl | C[Si](C)(C)CN(C=O)Cc1ccco1 | C[Si](C)(C)[CH]N(C=O)Cc1ccco1 + [H] | 371.7 |
| H | CN(C=O)C[Si](C)(C)C | CN([CH][Si](C)(C)C)C=O + [H] | 372.5 |
| cyanomethyl | C[Si](C)(C)CN(C=O)CCC#N | C[Si](C)(C)[CH]N(C=O)CCC#N + [H] | 370.4 |